**Geometry and vibrations (computed, gas phase, Å, at the energy minimum)**

Nc1ccncc1/C=C/c1cc2cnoc2cn1, C13H10N4O:

Vibrational wavenumbers, cm⁻¹: 28, 41, 55, 96, 152, 182, 196, 224, 234, 304, 360, 377, 385, 419, 430, 466, 490, 525, 534, 561, 585, 608, 626, 672, 692, 761, 781, 799, 815, 834, 856, 864, 882, 888, 898, 907, 934, 937, 949, 961, 990, 1009, 1056, 1106, 1153, 1190, 1222, 1228, 1247, 1278, 1286, 1295, 1324, 1327, 1334, 1358, 1362, 1439, 1451, 1483, 1529, 1536, 1618, 1631, 1638, 1653, 1670, 1691, 3155, 3160, 3164, 3172, 3189, 3190, 3201, 3255, 3585, 3693
Zero-point energy: 557.3 kJ/mol
Entropy at 298.15 K (vibrations below 60 cm^-1 counted as 60): 495.0 J/(mol K)
Rotational constants (GHz): 1.567, 0.156, 0.144

28
Nc1ccncc1/C=C/c1cc2cnoc2cn1
C -0.221 0.523 0.115
H 0.413 -1.457 0.149
N 2.915 -2.033 0.844
C 1.134 0.492 2.830
H -1.774 2.435 -0.961
C -2.076 -1.052 -2.588
C -2.842 0.009 -3.073
C 1.414 -0.362 1.761
C 3.009 -0.091 3.957
H -0.134 1.519 0.534
C -3.684 2.027 -3.300
H 3.631 0.038 4.834
C 0.511 -0.483 0.617
N -4.246 1.291 -4.215
N 1.897 0.651 3.910
H 3.871 -2.342 0.840
O -3.726 -0.004 -4.091
H -2.130 -2.043 -3.018
N -1.254 -0.856 -1.575
H 4.299 -1.558 3.076
C -1.886 1.473 -1.442
C -2.757 1.270 -2.513
H 0.213 1.062 2.811
C 3.387 -0.986 2.972
C 2.586 -1.133 1.839
H 2.562 -1.828 -0.074
H -3.956 3.066 -3.233
C -1.154 0.375 -1.005

Nc1ccncc1/C=C\c1cc2cnoc2cn1, C13H10N4O:

Vibrational wavenumbers, cm⁻¹: 18, 37, 48, 116, 138, 185, 219, 234, 275, 324, 381, 393, 405, 422, 439, 474, 496, 504, 553, 571, 587, 608, 618, 662, 721, 752, 761, 782, 789, 809, 834, 851, 880, 890, 893, 915, 930, 941, 952, 970, 993, 994, 1049, 1104, 1145, 1187, 1209, 1220, 1250, 1258, 1284, 1289, 1296, 1321, 1334, 1358, 1417, 1441, 1459, 1480, 1534, 1539, 1613, 1633, 1635, 1654, 1663, 1679, 3148, 3153, 3171, 3182, 3189, 3194, 3212, 3254, 3573, 3691
Zero-point energy: 557.4 kJ/mol
Entropy at 298.15 K (vibrations below 60 cm^-1 counted as 60): 488.4 J/(mol K)
Rotational constants (GHz): 0.805, 0.289, 0.246

28
Nc1ccncc1/C=C\c1cc2cnoc2cn1
C -2.273 0.030 -0.353
H -1.298 3.425 0.985
C -1.949 1.325 -0.506
N 0.443 0.399 -1.950
N -1.664 -2.264 -0.509
C -0.920 -3.324 -0.230
H -0.172 0.091 1.418
H -2.756 2.008 -0.748
C 1.565 -2.310 2.085
H 2.602 1.859 -1.452
N 0.705 3.703 0.632
H -1.173 -4.263 -0.702
C 0.435 -1.989 1.266
H 1.142 0.354 -2.670
N 1.900 -3.562 1.967
H -3.293 -0.274 -0.550
C 1.712 2.169 -0.921
H -0.475 0.108 -2.243
O 1.007 -4.153 1.061
C 0.146 -3.198 0.656
C -1.379 -1.065 0.058
H 2.138 -1.679 2.744
H 2.692 3.770 0.102
C -0.349 -0.876 0.971
C 1.759 3.243 -0.052
C -0.611 1.935 -0.383
C 0.505 1.488 -1.113
C -0.439 3.049 0.439

Nc1ccnnc1, C4H5N3:

Vibrational wavenumbers, cm⁻¹: 207, 341, 370, 390, 492, 537, 552, 675, 758, 849, 866, 917, 983, 1012, 1061, 1076, 1140, 1205, 1313, 1344, 1430, 1494, 1610, 1633, 1670, 3165, 3183, 3199, 3585, 3694
Zero-point energy: 243.7 kJ/mol
Entropy at 298.15 K (vibrations below 60 cm^-1 counted as 60): 314.1 J/(mol K)
Rotational constants (GHz): 6.129, 2.677, 1.866

12
Nc1ccnnc1
H 2.304 -1.133 0.270
H 1.052 -2.243 0.403
H -2.795 0.501 -0.020
N 1.368 -1.379 0.001
H -1.348 -1.526 0.121
C -0.914 -0.540 0.027
H 1.930 1.228 -0.196
C 0.455 -0.346 -0.018
N -1.266 1.836 -0.171
C 0.875 0.987 -0.148
C -1.718 0.590 -0.053
N 0.055 2.024 -0.218